## Computed conformers (gas phase, atoms numbered as in the SMILES, hydrogens last, from a machine-learned potential, ±0.1 kcal/mol)

### CP(C)/C=C\c1ccc([N+](=O)[O-])cc1

conformer: shape, ΔE (kcal/mol)
1: C1-P2-C4-C5 62°; C4-C5-C6-C7 -155°; C8-C9-N10-O11 179°, 0.00
2: C1-P2-C4-C5 60°; C4-C5-C6-C7 -153°; C8-C9-N10-O11 0°, 0.00
3: C1-P2-C4-C5 58°; C4-C5-C6-C7 -150°; C8-C9-N10-O11 -179°, 0.03
4: C1-P2-C4-C5 150°; C4-C5-C6-C7 -147°; C8-C9-N10-O11 179°, 0.52

### CP(C)/C=C/c1cccs1

1: C1-P2-C4-C5 129°; C4-C5-C6-C7 180°, 0.00
2: C1-P2-C4-C5 -128°; C4-C5-C6-C7 0°, 1.24
3: C1-P2-C4-C5 51°; C4-C5-C6-C7 180°, 3.11
4: C1-P2-C4-C5 50°; C4-C5-C6-C7 1°, 4.20

### CP(C)/C=C\c1cccs1

1: C1-P2-C4-C5 73°; C4-C5-C6-C7 12°, 0.00
2: C1-P2-C4-C5 68°; C4-C5-C6-C7 19°, 0.04
3: C1-P2-C4-C5 112°; C4-C5-C6-C7 -6°, 0.48

### CS(=O)(=O)/C=C/C1CCC1

1: C1-S2-C5-C6 -112°; C5-C6-C7-C8 -130°, 0.00
2: C1-S2-C5-C6 112°; C5-C6-C7-C8 133°, 0.69
3: C1-S2-C5-C6 -113°; C5-C6-C7-C8 -7°, 1.21

### CS(=O)(=O)/C=C\C1CCC1

1: C1-S2-C5-C6 78°; C5-C6-C7-C8 128°, 0.00
2: C1-S2-C5-C6 91°; C5-C6-C7-C8 109°, 0.07
3: C1-S2-C5-C6 -95°; C5-C6-C7-C8 72°, 0.78
4: C1-S2-C5-C6 77°; C5-C6-C7-C8 133°, 1.05
5: C1-S2-C5-C6 97°; C5-C6-C7-C8 -141°, 1.17

### CS(=O)(=O)/C=C/[C@@H]1CO1

1: C1-S2-C5-C6 -117°; C5-C6-C7-C8 67°, 0.00
2: C1-S2-C5-C6 112°; C5-C6-C7-C8 -149°, 0.36
3: C1-S2-C5-C6 116°; C5-C6-C7-C8 72°, 0.48
4: C1-S2-C5-C6 -112°; C5-C6-C7-C8 -40°, 3.07

17
CS(=O)(=O)/C=C/[C@@H]1CO1 conformer 1, 0.00 kcal/mol
C -0.55 -2.41 1.58
S 0.22 -0.83 1.73
O 1.64 -1.03 1.72
O -0.41 -0.13 2.81
C -0.23 -0.02 0.24
C 0.71 0.33 -0.64
C 0.40 1.10 -1.86
C -0.06 2.49 -1.76
O -0.96 1.43 -2.08
H -1.63 -2.27 1.46
H -0.35 -2.93 2.51
H -0.12 -2.94 0.74
H -1.28 0.22 0.12
H 1.74 0.06 -0.45
H 0.95 0.81 -2.75
H 0.14 3.18 -2.58
H -0.19 2.92 -0.78

17
CS(=O)(=O)/C=C/[C@@H]1CO1 conformer 2, 0.36 kcal/mol
C 0.04 -1.96 2.26
S 0.11 -0.21 2.00
O -1.22 0.31 2.11
O 1.16 0.31 2.82
C 0.62 -0.07 0.33
C -0.21 0.42 -0.58
C 0.18 0.66 -1.98
C -0.44 1.75 -2.74
O -0.84 0.40 -2.95
H -0.72 -2.38 1.61
H 1.02 -2.38 2.07
H -0.23 -2.09 3.30
H 1.65 -0.33 0.14
H -1.22 0.68 -0.30
H 1.17 0.33 -2.27
H 0.11 2.20 -3.56
H -1.18 2.37 -2.25

17
CS(=O)(=O)/C=C/[C@@H]1CO1 conformer 3, 0.48 kcal/mol
C 1.05 2.54 0.09
S 1.66 1.02 -0.59
O 1.42 1.04 -2.00
O 2.98 0.82 -0.07
C 0.62 -0.19 0.14
C -0.19 -0.92 -0.63
C -1.05 -1.99 -0.09
C -2.23 -1.67 0.72
O -1.04 -2.17 1.32
H 1.12 2.50 1.17
H 1.71 3.31 -0.30
H 0.03 2.69 -0.25
H 0.72 -0.34 1.20
H -0.21 -0.73 -1.70
H -1.07 -2.91 -0.66
H -2.45 -0.63 0.93
H -3.07 -2.36 0.73

17
CS(=O)(=O)/C=C/[C@@H]1CO1 conformer 4, 3.07 kcal/mol
C -1.76 -1.80 -1.06
S -0.13 -1.98 -0.42
O 0.77 -2.10 -1.53
O -0.17 -2.99 0.60
C 0.16 -0.44 0.37
C 1.06 0.41 -0.11
C 1.40 1.70 0.53
C 0.37 2.55 1.13
O 0.93 2.86 -0.15
H -1.77 -1.00 -1.80
H -2.45 -1.59 -0.24
H -2.01 -2.75 -1.52
H -0.40 -0.27 1.28
H 1.60 0.14 -1.02
H 2.42 1.79 0.89
H -0.66 2.23 1.11
H 0.65 3.24 1.92